Calculated tautomeric equilibria (gas phase, 298.15 K, ±1.7 kJ/mol):

tautomer A: tautomer B | ΔH (A to B) (kJ/mol) | ΔG (A to B) (kJ/mol) | B at equilibrium (%)
N#CC=C(O)C=CCS: N#CCC(=O)C=CCS | -5.1 | -7.5 | 95